Computed conformers of COC(=O)[C@@H]1CC[C@H](Br)C1=O (gas phase, atoms numbered as in the SMILES, hydrogens last, from a machine-learned potential, ±0.4 kJ/mol)

conformer: shape | energy above the lowest (kJ/mol)
- 1: C1-O2-C3-O4 3°; O2-C3-C5-C6 -155° | 0.00
- 2: C1-O2-C3-O4 -2°; O2-C3-C5-C6 61° | 2.56
- 3: C1-O2-C3-O4 3°; O2-C3-C5-C6 -162° | 3.51